Electron affinities of radicals (calculated, isolated molecules, 298.15 K, ±2 kJ/mol)

radical: anion; electron affinity (kJ/mol)
- [NH]CCc1ccco1: [NH-]CCc1ccco1; 87
- O=C[CH]CCCON=O: O=C[CH-]CCCON=O; 207